Molecules heated until they break, 1.5 ps at each temperature, calculated

| SMILES | first breaks at (K) | bonds broken | pieces |
| --- | --- | --- | --- |
| C=CSSS(=O)(=O)SSC=C | 1800 | 2 S–S | 2 C2H3S2 and SO2 (sulfur dioxide) |
| PO[SiH2]N([SiH2]OP)[SiH2]OP | 4000 | O–Si, 2 P–H and 3 Si–H | P3Si3H8NO3 and 2 H2 |
| ONC12C3C4C1C1(NO)C2C3C41NO | 3200 | 5 C–C, C–H, N–H and 3 N–O | C8H7N3O, H2O (water), HO and H |
| C=CC(=O)[SiH2]OC(=O)P1(F)=NP(C=C)(PSSSBr)=NP(F)(OOC=O)=N1 | 2500 | C–H and O–O | C6H9BrF2N3O4P4S3Si, CO2 (carbon dioxide) and H |
| FC1CC(F)CC(F)C1 | 4000 | 2 C–C, C–F and 3 C–H | C3H5F2, C3H3 and HF |
| O=[N+]([O-])[PH]1=NP([N+](=O)[O-])([N+](=O)[O-])=NP([N+](=O)[O-])([N+](=O)[O-])=N1 | 2500 | 4 N–P | P3HN4O2 and 4 NO2 |
| CC(C)(C#N)NNCc1cccc(C(=O)OC(=O)NPC23CC4CC(CC(C4)C2)C3)c1 | 3200 | 2 C–C, C–N and C–P | C9H10N3O3P, C10H15 and C4H6N |
| O=C(O[SiH3])[SiH2][SiH2]C1CC12CC2C(=O)c1ccccc1 | 3200 | 3 C–C | C5H12O2Si3 and C8H6O |